Calculated positions (Å) and forces (meV/Å, ±9), a distorted molecule. Atoms in the order of the SMILES, hydrogens last

## FC(F)(F)c1ccc(/C=C/P)cc1

Energy above the relaxed shape: 7988 meV

atom	x (Å)	y (Å)	z (Å)	Fx (meV/Å)	Fy (meV/Å)	Fz (meV/Å)
F1	-1.397	-3.813	1.994	-3814	-800	-467
C2	-0.507	-3.718	1.068	5182	8892	4610
F3	-0.454	-4.381	0.057	-1644	-4251	-4555
F4	0.565	-4.016	1.829	2174	-1083	83
C5	-0.134	-2.041	0.670	-5131	-2370	4539
C6	-0.817	-1.050	1.641	2955	4707	-5294
C7	-0.612	0.550	1.183	2611	-13557	-4770
C8	0.134	0.554	-0.155	-7401	18243	14842
C9	0.342	2.177	-0.297	-441	-1168	-2164
C10	0.701	2.602	-1.583	-1085	1916	4270
P11	0.909	4.448	-1.900	218	-1380	-277
C12	0.487	-0.316	-0.827	6676	-15850	-9554
C13	0.464	-1.818	-0.490	-943	5149	537
H14	-1.495	-1.255	2.426	-149	-697	690
H15	-0.932	1.149	1.853	-1952	4867	3774
H16	-0.076	2.829	0.646	1519	-1552	-2748
H17	0.805	1.851	-2.312	422	-550	-975
H18	-0.262	4.550	-2.671	-160	218	-59
H19	0.308	4.802	-0.686	-156	145	119
H20	1.128	-0.080	-1.632	415	117	-1228
H21	0.868	-2.594	-1.042	703	-997	-1373